Relaxed molecules, calculated positions (Å). Atoms in the order of the SMILES, hydrogens last

O=C(CCc1ccccc1)/N=C/F

Double bonds: O1=C2, N11=C12
Aromatic bonds: C5:C6, C5:C10, C6:C7, C7:C8, C8:C9, C9:C10

atom x y z
O1 2.428 -1.003 -1.270
C2 1.594 -0.193 -1.591
C3 1.613 1.243 -1.121
C4 1.462 1.279 0.406
C5 0.221 0.548 0.847
C6 -1.044 1.094 0.620
C7 -2.194 0.384 0.943
C8 -2.095 -0.888 1.502
C9 -0.841 -1.438 1.740
C10 0.309 -0.723 1.412
N11 0.545 -0.505 -2.478
C12 -0.412 -1.192 -2.069
F13 -1.390 -1.519 -2.906
H14 2.566 1.685 -1.413
H15 0.809 1.799 -1.601
H16 1.430 2.319 0.732
H17 2.338 0.815 0.856
H18 -1.129 2.081 0.183
H19 -3.166 0.821 0.760
H20 -2.988 -1.442 1.754
H21 -0.754 -2.420 2.181
H22 1.284 -1.161 1.580
H23 -0.584 -1.581 -1.070

C#CCC(=O)/N=C/CC(=O)O

Double bonds: C4=O5, N6=C7, C9=O10
Triple bond: C1#C2

atom x y z
C1 2.017 1.870 0.324
C2 2.344 0.711 0.295
C3 2.668 -0.710 0.217
C4 1.605 -1.469 -0.564
O5 1.853 -2.148 -1.526
N6 0.323 -1.378 0.001
C7 -0.542 -0.634 -0.551
C8 -1.928 -0.548 -0.002
C9 -2.366 0.879 0.190
O10 -1.747 1.852 -0.150
O11 -3.567 0.943 0.792
H12 1.729 2.892 0.355
H13 2.721 -1.132 1.221
H14 3.621 -0.872 -0.282
H15 -0.317 -0.036 -1.434
H16 -2.632 -1.013 -0.697
H17 -1.999 -1.088 0.940
H18 -3.784 1.881 0.872